## Enthalpies of homolysis of CP(C)CC(O)C(O)c1ccco1 (computed, gas phase, 298.15 K, from a machine-learned potential, ±2 kJ/mol)

| bond | radicals formed | enthalpy of homolysis (kJ/mol) |
| --- | --- | --- |
| C-C | CP(C)C[CH]O + O[CH]c1ccco1 | 293.6 |
| C-P | C[P]C + [CH2]C(O)C(O)c1ccco1 | 311.3 |
| C-P | methyl radical, [CH3] + C[P]CC(O)C(O)c1ccco1 | 314.1 |
| C-O | CP(C)CC(O)[CH]c1ccco1 + hydroxyl radical, [OH] | 342.7 |
| C-H | CP(C)CC(O)[C](O)c1ccco1 + hydrogen atom, [H] | 344.5 |
| C-C | [CH2]P(C)C + O[CH]C(O)c1ccco1 | 345.4 |
| C-H | CP(C)C[C](O)C(O)c1ccco1 + hydrogen atom, [H] | 392.8 |
| C-H | CP(C)[CH]C(O)C(O)c1ccco1 + hydrogen atom, [H] | 397.8 |
| C-O | CP(C)C[CH]C(O)c1ccco1 + hydroxyl radical, [OH] | 399.9 |
| C-H | [CH2]P(C)CC(O)C(O)c1ccco1 + hydrogen atom, [H] | 409.9 |
| O-H | CP(C)CC(O)C([O])c1ccco1 + hydrogen atom, [H] | 444.6 |
| C-C | CP(C)CC(O)[CH]O + [c]1ccco1 | 449.6 |
| O-H | CP(C)CC([O])C(O)c1ccco1 + hydrogen atom, [H] | 452.4 |
| C-H | CP(C)CC(O)C(O)c1cc[c]o1 + hydrogen atom, [H] | 500.8 |
| C-H | CP(C)CC(O)C(O)c1c[c]co1 + hydrogen atom, [H] | 501.4 |
| C-H | CP(C)CC(O)C(O)c1[c]cco1 + hydrogen atom, [H] | 502.7 |